**Computed reaction enthalpies from bond strengths (isolated molecules, 298.15 K, bond dissociation enthalpies in kJ/mol, ±1.8 kJ/mol)**

CCC(O)Cl + C (methane) → CCC(C)(O)Cl + [H][H] (hydrogen); broken C-H in CCC(O)Cl 397, C-H in C (methane) 438; formed C-C in CCC(C)(O)Cl 367, H-H in [H][H] (hydrogen) 435; ΔH 835 - 802 = 33 kJ/mol